## Calculated bonds broken and formed (gas phase, 298.15 K, bond dissociation enthalpies in kJ/mol, ±2 kJ/mol)

NCCCl + bromine, BrBr -> ClCBr + NCBr; broken C-C in NCCCl 344.2, Br-Br in bromine, BrBr 192.5; formed C-Br in ClCBr 270.5, C-Br in NCBr 285.1; ΔH 536.7 - 555.6 = -18.9 kJ/mol

NCCS + methane, C -> ethylamine, CCN + methanethiol, CS; broken C-C in NCCS 322.5, C-H in methane, C 438.0; formed C-C in ethylamine, CCN 345.1, C-H in methanethiol, CS 396.7; ΔH 760.5 - 741.8 = 18.7 kJ/mol

O=C(O)CCC1CO1 + hydrogen chloride, Cl -> O=C(O)CCl + methyloxirane, CC1CO1; broken C-C in O=C(O)CCC1CO1 354.0, Cl-H in hydrogen chloride, Cl 431.1; formed C-Cl in O=C(O)CCl 317.5, C-H in methyloxirane, CC1CO1 417.1; ΔH 785.1 - 734.6 = 50.5 kJ/mol

O=C(O)CCCCF + chloromethane, CCl -> CCCCCF + O=C(O)Cl; broken C-C in O=C(O)CCCCF 391.3, C-Cl in chloromethane, CCl 349.7; formed C-C in CCCCCF 374.2, C-Cl in O=C(O)Cl 352.0; ΔH 741.0 - 726.2 = 14.8 kJ/mol

O=C(O)CCCl + chloromethane, CCl -> methanol, CO + O=C(Cl)CCCl; broken O-C in O=C(O)CCCl 458.9, C-Cl in chloromethane, CCl 349.7; formed O-C in methanol, CO 384.1, C-Cl in O=C(Cl)CCCl 351.9; ΔH 808.6 - 736.0 = 72.6 kJ/mol

O=CCCC1CO1 + chloromethane, CCl -> ethyloxirane, CCC1CO1 + O=CCCl; broken C-C in O=CCCC1CO1 340.2, C-Cl in chloromethane, CCl 349.7; formed C-C in ethyloxirane, CCC1CO1 366.9, C-Cl in O=CCCl 312.3; ΔH 689.9 - 679.2 = 10.7 kJ/mol